## Geometry and vibrations (computed, gas phase, Å, at the energy minimum)

### C=C(/C=C\c1ccco1)CC#N, C10H9NO

21
C=C(/C=C\c1ccco1)CC#N
H 1.502 -0.466 -0.468
C 2.296 0.734 -1.967
C -0.941 -0.890 2.577
O 0.129 0.471 1.168
N 3.052 1.533 -2.323
C 0.519 0.780 2.433
C -0.102 -0.019 3.335
H 1.228 1.581 2.519
C -0.765 -0.557 1.264
C -1.135 -0.776 -1.212
C -0.114 0.167 -1.729
H 1.508 -1.191 -2.063
C 1.324 -0.261 -1.522
H 0.290 1.940 -2.799
H -1.592 -1.661 2.946
H -2.144 -1.826 0.276
C -1.373 -1.093 0.072
H -1.752 -1.261 -1.959
C -0.455 1.266 -2.401
H -1.496 1.518 -2.548
H 0.022 0.011 4.402

Harmonic vibrations (cm^-1): 28, 34, 58, 132, 158, 174, 220, 307, 357, 396, 423, 510, 542, 592, 605, 671, 713, 752, 756, 794, 826, 871, 885, 900, 935, 941, 953, 968, 982, 985, 1035, 1106, 1174, 1194, 1243, 1247, 1265, 1315, 1366, 1410, 1428, 1452, 1468, 1526, 1595, 1673, 1708, 2300, 3057, 3113, 3152, 3158, 3183, 3245, 3258, 3270, 3292
Zero-point energy: 429 kJ/mol
Entropy at 298.15 K (vibrations below 60 cm^-1 counted as 60): 438.2 J/(mol K)
Rotational constants (GHz): 1.638, 0.625, 0.500

### C=C(/C=C/c1ccco1)CCO, C10H12O2

24
C=C(/C=C/c1ccco1)CCO
H -1.720 -0.311 -0.264
C 1.261 -0.247 3.389
H 0.409 -1.986 3.272
C -1.411 0.329 -4.060
H 2.266 0.076 3.651
C 0.664 0.724 -3.369
H 1.687 -0.445 1.317
O -1.388 0.140 -2.714
H 0.076 0.898 -5.537
H -2.360 0.174 -4.539
C -0.704 -0.092 0.044
C 0.979 0.106 1.941
C -0.186 0.687 -4.516
H 1.213 0.495 -0.633
O 1.234 -1.645 3.624
C 0.190 0.265 -0.897
C -0.424 -0.188 1.471
H -2.418 -0.698 1.925
C -1.425 -0.509 2.308
H 1.711 0.968 -3.333
H -1.294 -0.568 3.379
C -0.112 0.384 -2.299
H 0.567 0.274 4.055
H 1.187 1.169 1.785

Harmonic vibrations (cm^-1): 44, 54, 85, 102, 159, 184, 192, 292, 324, 351, 360, 426, 496, 503, 579, 604, 668, 726, 748, 776, 802, 812, 869, 880, 897, 899, 912, 948, 977, 987, 1009, 1032, 1080, 1104, 1111, 1187, 1206, 1226, 1254, 1292, 1298, 1305, 1327, 1376, 1416, 1428, 1434, 1449, 1472, 1528, 1532, 1600, 1661, 1686, 3016, 3025, 3071, 3106, 3150, 3168, 3191, 3238, 3257, 3269, 3291, 3825
Zero-point energy: 522 kJ/mol
Entropy at 298.15 K (vibrations below 60 cm^-1 counted as 60): 448.1 J/(mol K)
Rotational constants (GHz): 3.002, 0.344, 0.319

### C=C(/C=C\c1ccco1)CCO, C10H12O2

24
C=C(/C=C\c1ccco1)CCO
C 1.344 0.707 0.886
H 2.147 -2.372 1.047
H -0.208 -0.858 -2.871
H 2.833 1.770 2.059
C -2.430 -0.879 0.059
H 3.864 -0.747 2.418
H -2.296 -0.192 0.901
H -0.648 -1.618 0.157
C 2.453 0.842 1.669
H -1.224 2.464 -0.604
H 0.517 2.654 0.940
O 1.158 -0.614 0.589
C -2.258 -0.122 -1.256
C -0.572 1.604 -0.491
C -0.876 0.459 -1.370
O -1.542 -1.974 0.160
C 2.990 -0.468 1.857
C 0.032 -0.028 -2.220
H 1.026 0.393 -2.280
C 2.165 -1.307 1.187
H -3.005 0.676 -1.299
H -3.435 -1.292 0.119
H -2.441 -0.805 -2.085
C 0.404 1.706 0.428

Harmonic vibrations (cm^-1): 36, 46, 76, 126, 144, 150, 210, 252, 338, 386, 428, 448, 470, 561, 602, 623, 692, 708, 732, 748, 781, 825, 860, 882, 886, 900, 928, 940, 961, 984, 1011, 1034, 1060, 1097, 1104, 1179, 1198, 1210, 1235, 1242, 1290, 1311, 1358, 1401, 1426, 1427, 1445, 1450, 1480, 1514, 1533, 1602, 1686, 1695, 3008, 3026, 3094, 3105, 3136, 3144, 3174, 3236, 3258, 3270, 3292, 3787
Zero-point energy: 522 kJ/mol
Entropy at 298.15 K (vibrations below 60 cm^-1 counted as 60): 445.0 J/(mol K)
Rotational constants (GHz): 1.601, 0.670, 0.571

### C=C(/C=C/c1ccco1)CF, C9H9FO

20
C=C(/C=C/c1ccco1)CF
H -1.504 3.723 -1.548
C 0.190 -0.065 0.413
H 1.416 -2.062 2.225
H 1.471 -4.531 1.027
C -0.698 2.053 -0.538
O 0.159 -2.151 -0.790
H 0.730 2.748 0.901
C -0.390 0.632 -0.583
C -0.344 2.798 0.713
F -0.689 4.132 0.621
H -0.656 0.112 -1.495
C 1.090 -3.611 0.621
H -1.522 2.114 -2.471
C 0.534 -3.444 -0.603
H 0.339 -4.110 -1.422
H 0.473 0.412 1.342
C 1.061 -2.326 1.244
C 0.486 -1.473 0.348
H -0.869 2.380 1.573
C -1.276 2.670 -1.578

Harmonic vibrations (cm^-1): 51, 74, 89, 125, 185, 186, 310, 316, 352, 480, 490, 579, 604, 668, 724, 748, 783, 810, 864, 874, 880, 899, 922, 950, 984, 1002, 1032, 1052, 1095, 1107, 1188, 1227, 1285, 1293, 1303, 1318, 1330, 1428, 1437, 1448, 1511, 1529, 1599, 1671, 1688, 3042, 3089, 3161, 3173, 3183, 3258, 3263, 3269, 3292
Zero-point energy: 414 kJ/mol
Entropy at 298.15 K (vibrations below 60 cm^-1 counted as 60): 420.3 J/(mol K)
Rotational constants (GHz): 3.724, 0.435, 0.391